Reaction thermochemistry, calculated (isolated molecules, 298.15 K, ±1.7 to 5 kJ/mol):

| reaction | type | reaction enthalpy (kJ/mol) |
| --- | --- | --- |
| CS(=O)(=O)C(N)(O)CF + chlorine (ClCl) ⇌ CS(=O)(=O)C(N)(O)C(F)Cl + hydrogen chloride (Cl) | chlorination of a saturated carbon | -121 |
| CS(=O)(=O)C(N)(O)CF ⇌ CS(=O)(=O)C(N)=CF + water (O) | loss of water | 55 |
| CS(=O)(=O)C(N)(O)CF + chlorine (ClCl) ⇌ NC(O)(CF)S(=O)(=O)CCl + hydrogen chloride (Cl) | chlorination of a saturated carbon | -86 |
| CS(=O)(=O)C(N)(O)CF + methane (C) ⇌ CCF + CS(=O)(=O)C(N)O | exchange of groups with methane | 18 |
| CC(=O)Nc1ccnc(CO)n1 + nitric acid (O[N+](=O)[O-]) ⇌ CC(=O)Nc1cc([N+](=O)[O-])nc(CO)n1 + water (O) | nitration of the aromatic ring with nitric acid | -108 |
| CC(=O)Nc1ccnc(CO)n1 ⇌ CC(=O)Nc1ccnc(C=O)n1 + hydrogen ([H][H]) | loss of hydrogen from the alcohol | 93 |
| CC(=O)Nc1ccnc(CO)n1 + chlorine (ClCl) ⇌ CC(=O)Nc1nc(CO)ncc1Cl + hydrogen chloride (Cl) | chlorination of the aromatic ring | -101 |
| CC(=O)Nc1ccnc(CO)n1 + water (O) ⇌ acetic acid (CC(=O)O) + Nc1ccnc(CO)n1 | hydrolysis of the C(=O)-N bond | -1 |
| CNCCO + chlorine (ClCl) ⇌ CNC(Cl)CO + hydrogen chloride (Cl) | chlorination of a saturated carbon | -151 |
| CNCCO + methane (C) ⇌ ethanol (CCO) + dimethylamine (CNC) | exchange of groups with methane | 26 |
| CNCCO ⇌ C=CNC + water (O) | loss of water | 17 |
| CNCCO + methane (C) ⇌ CCNC + methanol (CO) | exchange of groups with methane | 31 |
| COC(=O)CNC(=O)NCC(F)(F)F + chlorine (ClCl) ⇌ COC(=O)CNC(=O)NC(Cl)C(F)(F)F + hydrogen chloride (Cl) | chlorination of a saturated carbon | -114 |
| COC(=O)CNC(=O)NCC(F)(F)F + methane (C) ⇌ CCNC(=O)NCC(F)(F)F + methyl formate (COC=O) | exchange of groups with methane | 37 |
| COC(=O)CNC(=O)NCC(F)(F)F + water (O) ⇌ COC(=O)CNC(=O)O + NCC(F)(F)F | hydrolysis of the C(=O)-N bond | 6 |
| COC(=O)CNC(=O)NCC(F)(F)F + methane (C) ⇌ CCNC(=O)NCC(=O)OC + fluoroform (FC(F)F) | exchange of groups with methane | 31 |
| N#CC1CCCC(N)C1 + chlorine (ClCl) ⇌ N#CC1CCCC(N)C1Cl + hydrogen chloride (Cl) | chlorination of a saturated carbon | -125 |
| N#CC1CCCC(N)C1 + methane (C) ⇌ hydrogen cyanide (C#N) + CC1CCCC(N)C1 | exchange of groups with methane | 41 |
| N#CC1CCCC(N)C1 + chlorine (ClCl) ⇌ N#CC1CCCC(N)(Cl)C1 + hydrogen chloride (Cl) | chlorination of a saturated carbon | -155 |
| N#CC1CCCC(N)C1 + water (O) ⇌ NC(=O)C1CCCC(N)C1 | addition of water to the C≡N bond | -68 |
| O=CCOC(=O)c1cccc(S)c1 + chlorine (ClCl) ⇌ O=CCOC(=O)c1cccc(S)c1Cl + hydrogen chloride (Cl) | chlorination of the aromatic ring | -101 |
| O=CCOC(=O)c1cccc(S)c1 + methylamine (CN) ⇌ CN=CCOC(=O)c1cccc(S)c1 + water (O) | imine formation with methylamine | -24 |
| O=CCOC(=O)c1cccc(S)c1 + chlorine (ClCl) ⇌ O=CC(Cl)OC(=O)c1cccc(S)c1 + hydrogen chloride (Cl) | chlorination of a saturated carbon | -112 |
| O=CCOC(=O)c1cccc(S)c1 + hydroxylamine (NO) ⇌ O=C(OCC=NO)c1cccc(S)c1 + water (O) | oxime formation | -56 |
| COC(=O)c1coc(C(F)(F)F)n1 + methane (C) ⇌ COC(=O)c1coc(C)n1 + fluoroform (FC(F)F) | exchange of groups with methane | -24 |
| COC(=O)c1coc(C(F)(F)F)n1 + methane (C) ⇌ methyl formate (COC=O) + Cc1coc(C(F)(F)F)n1 | exchange of groups with methane | 19 |
| COC(=O)c1coc(C(F)(F)F)n1 + chlorine (ClCl) ⇌ O=C(OCCl)c1coc(C(F)(F)F)n1 + hydrogen chloride (Cl) | chlorination of a saturated carbon | -114 |
| COC(=O)c1coc(C(F)(F)F)n1 + chlorine (ClCl) ⇌ COC(=O)c1nc(C(F)(F)F)oc1Cl + hydrogen chloride (Cl) | chlorination of the aromatic ring | -99 |
| CC(C)(C)CC=Cc1cccc([N+](=O)[O-])c1 + 3 hydrogen ([H][H]) ⇌ CC(C)(C)CC=Cc1cccc(N)c1 + 2 water (O) | reduction of the nitro group with hydrogen | -456 |
| CC(C)(C)CC=Cc1cccc([N+](=O)[O-])c1 + hydrogen bromide (Br) ⇌ CC(C)(C)CC(Br)Cc1cccc([N+](=O)[O-])c1 | addition of hydrogen bromide to the C=C bond | -54 |
| CC(C)(C)CC=Cc1cccc([N+](=O)[O-])c1 + methane (C) ⇌ C=Cc1cccc([N+](=O)[O-])c1 + CCC(C)(C)C | exchange of groups with methane | 27 |
| CC(C)(C)CC=Cc1cccc([N+](=O)[O-])c1 + methane (C) ⇌ neopentane (CC(C)(C)C) + CC=Cc1cccc([N+](=O)[O-])c1 | exchange of groups with methane | 10 |
| CP(C)C1(NS(=O)(=O)c2ccnnn2)CCCCC1 + chlorine (ClCl) ⇌ CP(C)C1(NS(=O)(=O)c2ccnnn2)CCCCC1Cl + hydrogen chloride (Cl) | chlorination of a saturated carbon | -108 |
| CP(C)C1(NS(=O)(=O)c2ccnnn2)CCCCC1 + nitric acid (O[N+](=O)[O-]) ⇌ CP(C)C1(NS(=O)(=O)c2nnncc2[N+](=O)[O-])CCCCC1 + water (O) | nitration of the aromatic ring with nitric acid | -70 |
| CP(C)C1(NS(=O)(=O)c2ccnnn2)CCCCC1 + chlorine (ClCl) ⇌ CP(C)C1(NS(=O)(=O)c2cc(Cl)nnn2)CCCCC1 + hydrogen chloride (Cl) | chlorination of the aromatic ring | -120 |
| CP(C)C1(NS(=O)(=O)c2ccnnn2)CCCCC1 + chlorine (ClCl) ⇌ CP(C)C1(NS(=O)(=O)c2ccnnn2)CCCC(Cl)C1 + hydrogen chloride (Cl) | chlorination of a saturated carbon | -133 |
| CSc1cccc(C(=O)OCS)c1 + nitric acid (O[N+](=O)[O-]) ⇌ CSc1ccc([N+](=O)[O-])c(C(=O)OCS)c1 + water (O) | nitration of the aromatic ring with nitric acid | -94 |
| CSc1cccc(C(=O)OCS)c1 + methane (C) ⇌ CSc1cccc(C)c1 + O=COCS | exchange of groups with methane | 47 |
| CSc1cccc(C(=O)OCS)c1 + chlorine (ClCl) ⇌ CSc1cccc(C(=O)OCS)c1Cl + hydrogen chloride (Cl) | chlorination of the aromatic ring | -91 |
| CSc1cccc(C(=O)OCS)c1 + hydrogen peroxide (OO) ⇌ CS(=O)c1cccc(C(=O)OCS)c1 + water (O) | oxidation of the sulfur atom with hydrogen peroxide | -210 |
| C#CCC(C)CSC + chlorine (ClCl) ⇌ C#CCC(CCl)CSC + hydrogen chloride (Cl) | chlorination of a saturated carbon | -120 |
| C#CCC(C)CSC + methane (C) ⇌ C#CCCCSC + ethane (CC) | exchange of groups with methane | 19 |
| C#CCC(C)CSC + hydrogen peroxide (OO) ⇌ C#CCC(C)CS(C)=O + water (O) | oxidation of the sulfur atom with hydrogen peroxide | -221 |
| C#CCC(C)CSC + methane (C) ⇌ C#CCC(C)C + dimethyl sulfide (CSC) | exchange of groups with methane | 15 |